Calculated bond dissociation enthalpies (isolated molecules, 298.15 K, machine-learned potential, ±0.5 kcal/mol)

O=C(NC(Cl)Cl)c1ccccc1

| bond | radicals formed | bond dissociation enthalpy (kcal/mol) |
| --- | --- | --- |
| C-H | O=C(NC(Cl)Cl)c1c[c]ccc1 + hydrogen atom ([H]) | 113.1 |
| C-H | O=C(NC(Cl)Cl)c1cc[c]cc1 + hydrogen atom ([H]) | 113.1 |
| C-H | O=C(NC(Cl)Cl)c1[c]cccc1 + hydrogen atom ([H]) | 110.9 |
| N-H | O=C([N]C(Cl)Cl)c1ccccc1 + hydrogen atom ([H]) | 108.7 |
| C-C | O=[C]NC(Cl)Cl + phenyl radical ([c]1ccccc1) | 103.1 |
| C-H | O=C(N[C](Cl)Cl)c1ccccc1 + hydrogen atom ([H]) | 97.1 |
| C-N | O=[C]c1ccccc1 + [NH]C(Cl)Cl | 95.1 |
| C-N | [NH]C(=O)c1ccccc1 + Cl[CH]Cl | 90.8 |
| C-Cl | O=C(N[CH]Cl)c1ccccc1 + chlorine atom ([Cl]) | 75.3 |

NCC(=O)CCO

| bond | radicals formed | bond dissociation enthalpy (kcal/mol) |
| --- | --- | --- |
| O-H | NCC(=O)CC[O] + hydrogen atom ([H]) | 107.6 |
| N-H | [NH]CC(=O)CCO + hydrogen atom ([H]) | 100.6 |
| C-O | [CH2]CC(=O)CN + hydroxyl radical ([OH]) | 96.2 |
| C-H | NCC(=O)C[CH]O + hydrogen atom ([H]) | 94.5 |
| C-H | NCC(=O)[CH]CO + hydrogen atom ([H]) | 94.0 |
| C-C | NC[C]=O + [CH2]CO | 85.9 |
| C-C | [CH2]C(=O)CN + [CH2]O | 83.2 |
| C-N | amino radical ([NH2]) + [CH2]C(=O)CCO | 80.4 |
| C-C | [CH2]N + O=[C]CCO | 78.2 |
| C-H | N[CH]C(=O)CCO + hydrogen atom ([H]) | 75.8 |

c1cc2c([nH]1)OCCC2

| bond | radicals formed | bond dissociation enthalpy (kcal/mol) |
| --- | --- | --- |
| C-H | [c]1cc2c([nH]1)OCCC2 + hydrogen atom ([H]) | 119.4 |
| C-H | [c]1c[nH]c2c1CCCO2 + hydrogen atom ([H]) | 118.8 |
| C-H | [CH]1COc2[nH]ccc2C1 + hydrogen atom ([H]) | 99.9 |
| C-H | [CH]1CCc2cc[nH]c2O1 + hydrogen atom ([H]) | 96.5 |
| C-H | [CH]1CCOc2[nH]ccc21 + hydrogen atom ([H]) | 87.8 |
| N-H | C1=CC2=C([N]1)OCCC2 + hydrogen atom ([H]) | 82.5 |

COc1ccc(CC(C)OC(=O)CCF)cc1

| bond | radicals formed | bond dissociation enthalpy (kcal/mol) |
| --- | --- | --- |
| C-H | COc1[c]cc(CC(C)OC(=O)CCF)cc1 + hydrogen atom ([H]) | 112.6 |
| C-H | COc1c[c]c(CC(C)OC(=O)CCF)cc1 + hydrogen atom ([H]) | 112.5 |
| C-F | [CH2]CC(=O)OC(C)Cc1ccc(OC)cc1 + fluorine atom ([F]) | 112.3 |
| C-C | COc1cc[c]cc1 + [CH2]C(C)OC(=O)CCF | 105.3 |
| C-H | [CH2]C(Cc1ccc(OC)cc1)OC(=O)CCF + hydrogen atom ([H]) | 102.9 |
| C-O | COc1ccc(CC(C)[O])cc1 + O=[C]CCF | 102.3 |
| C-O | methoxy radical (C[O]) + CC(Cc1cc[c]cc1)OC(=O)CCF | 101.7 |
| C-H | COc1ccc(CC(C)OC(=O)C[CH]F)cc1 + hydrogen atom ([H]) | 100.2 |
| C-H | COc1ccc(C[C](C)OC(=O)CCF)cc1 + hydrogen atom ([H]) | 99.0 |
| C-H | [CH2]Oc1ccc(CC(C)OC(=O)CCF)cc1 + hydrogen atom ([H]) | 97.6 |
| C-H | COc1ccc(CC(C)OC(=O)[CH]CF)cc1 + hydrogen atom ([H]) | 95.8 |
| C-C | COc1ccc(CC(C)O[C]=O)cc1 + [CH2]CF | 93.3 |
| C-O | C[CH]Cc1ccc(OC)cc1 + [O]C(=O)CCF | 93.0 |
| C-C | COc1ccc(C[CH]OC(=O)CCF)cc1 + methyl radical ([CH3]) | 91.1 |
| C-H | COc1ccc([CH]C(C)OC(=O)CCF)cc1 + hydrogen atom ([H]) | 89.0 |
| C-C | [CH2]C(=O)OC(C)Cc1ccc(OC)cc1 + [CH2]F | 87.8 |
| C-C | [CH2]c1ccc(OC)cc1 + C[CH]OC(=O)CCF | 77.6 |
| C-O | methyl radical ([CH3]) + CC(Cc1ccc([O])cc1)OC(=O)CCF | 64.0 |

C=CC=NCF

| bond | radicals formed | bond dissociation enthalpy (kcal/mol) |
| --- | --- | --- |
| C-H | [CH]=CC=NCF + hydrogen atom ([H]) | 111.9 |
| C-H | C=[C]C=NCF + hydrogen atom ([H]) | 108.8 |
| C-C | vinyl radical ([CH]=C) + [CH]=NCF | 107.1 |
| C-H | C=C[C]=NCF + hydrogen atom ([H]) | 100.9 |
| C-F | [CH2]N=CC=C + fluorine atom ([F]) | 99.3 |
| C-N | C=CC=[N] + [CH2]F | 82.5 |
| C-H | C=CC=N[CH]F + hydrogen atom ([H]) | 79.2 |

C=COC(=O)CC1CCC1

| bond | radicals formed | bond dissociation enthalpy (kcal/mol) |
| --- | --- | --- |
| C-H | [CH]=COC(=O)CC1CCC1 + hydrogen atom ([H]) | 114.1 |
| C-H | C=[C]OC(=O)CC1CCC1 + hydrogen atom ([H]) | 112.7 |
| C-O | vinyl radical ([CH]=C) + [O]C(=O)CC1CCC1 | 100.6 |
| C-H | C=COC(=O)CC1[CH]CC1 + hydrogen atom ([H]) | 100.4 |
| C-H | C=COC(=O)CC1C[CH]C1 + hydrogen atom ([H]) | 100.1 |
| C-H | C=COC(=O)C[C]1CCC1 + hydrogen atom ([H]) | 98.9 |
| C-C | C=CO[C]=O + [CH2]C1CCC1 | 93.3 |
| C-H | C=COC(=O)[CH]C1CCC1 + hydrogen atom ([H]) | 92.9 |
| C-C | [CH2]C(=O)OC=C + [CH]1CCC1 | 87.0 |
| C-O | C=C[O] + O=[C]CC1CCC1 | 76.3 |

COC(=O)c1cc(Cl)cc(C=Nc2nnns2)n1

| bond | radicals formed | bond dissociation enthalpy (kcal/mol) |
| --- | --- | --- |
| C-H | COC(=O)c1[c]c(Cl)cc(C=Nc2nnns2)n1 + hydrogen atom ([H]) | 117.2 |
| C-H | COC(=O)c1cc(Cl)[c]c(C=Nc2nnns2)n1 + hydrogen atom ([H]) | 116.7 |
| C-C | COC(=O)c1cc(Cl)c[c]n1 + [CH]=Nc1nnns1 | 106.9 |
| C-H | COC(=O)c1cc(Cl)cc([C]=Nc2nnns2)n1 + hydrogen atom ([H]) | 105.2 |
| C-O | methoxy radical (C[O]) + O=[C]c1cc(Cl)cc(C=Nc2nnns2)n1 | 101.6 |
| C-C | CO[C]=O + Clc1c[c]nc(C=Nc2nnns2)c1 | 100.6 |
| C-H | [CH2]OC(=O)c1cc(Cl)cc(C=Nc2nnns2)n1 + hydrogen atom ([H]) | 99.5 |
| C-N | COC(=O)c1cc(Cl)cc(C=[N])n1 + [c]1nnns1 | 96.1 |
| C-Cl | COC(=O)c1c[c]cc(C=Nc2nnns2)n1 + chlorine atom ([Cl]) | 95.8 |
| C-O | methyl radical ([CH3]) + [O]C(=O)c1cc(Cl)cc(C=Nc2nnns2)n1 | 89.1 |